Bond dissociation enthalpies, computed (isolated molecules, 298.15 K, ±2 kJ/mol)

COC(=O)CNC(=O)OCC=O:

{"bond": "C-O", "radicals_formed": "methyl radical, [CH3] + [O]C(=O)CNC(=O)OCC=O", "bond_dissociation_enthalpy_kj_per_mol": 374.8}
{"bond": "C-O", "radicals_formed": "methoxy radical, C[O] + O=[C]CNC(=O)OCC=O", "bond_dissociation_enthalpy_kj_per_mol": 424.1}
{"bond": "C-C", "radicals_formed": "CO[C]=O + [CH2]NC(=O)OCC=O", "bond_dissociation_enthalpy_kj_per_mol": 365.6}
{"bond": "C-N", "radicals_formed": "[CH2]C(=O)OC + [NH]C(=O)OCC=O", "bond_dissociation_enthalpy_kj_per_mol": 386.9}
{"bond": "C-N", "radicals_formed": "COC(=O)C[NH] + O=[C]OCC=O", "bond_dissociation_enthalpy_kj_per_mol": 432.8}
{"bond": "C-O", "radicals_formed": "COC(=O)CN[C]=O + [O]CC=O", "bond_dissociation_enthalpy_kj_per_mol": 416.2}
{"bond": "C-O", "radicals_formed": "COC(=O)CNC([O])=O + [CH2]C=O", "bond_dissociation_enthalpy_kj_per_mol": 336.3}
{"bond": "C-C", "radicals_formed": "[CH2]OC(=O)NCC(=O)OC + formyl radical, [CH]=O", "bond_dissociation_enthalpy_kj_per_mol": 337.7}
{"bond": "C-H", "radicals_formed": "[CH2]OC(=O)CNC(=O)OCC=O + hydrogen atom, [H]", "bond_dissociation_enthalpy_kj_per_mol": 418.6}
{"bond": "C-H", "radicals_formed": "COC(=O)[CH]NC(=O)OCC=O + hydrogen atom, [H]", "bond_dissociation_enthalpy_kj_per_mol": 353.0}
{"bond": "N-H", "radicals_formed": "COC(=O)C[N]C(=O)OCC=O + hydrogen atom, [H]", "bond_dissociation_enthalpy_kj_per_mol": 456.0}
{"bond": "C-H", "radicals_formed": "COC(=O)CNC(=O)O[CH]C=O + hydrogen atom, [H]", "bond_dissociation_enthalpy_kj_per_mol": 374.2}
{"bond": "C-H", "radicals_formed": "COC(=O)CNC(=O)OC[C]=O + hydrogen atom, [H]", "bond_dissociation_enthalpy_kj_per_mol": 373.3}

COC(=O)CNC(=O)OCCN:

{"bond": "C-O", "radicals_formed": "methyl radical, [CH3] + NCCOC(=O)NCC([O])=O", "bond_dissociation_enthalpy_kj_per_mol": 373.1}
{"bond": "C-O", "radicals_formed": "methoxy radical, C[O] + NCCOC(=O)NC[C]=O", "bond_dissociation_enthalpy_kj_per_mol": 422.7}
{"bond": "C-C", "radicals_formed": "CO[C]=O + [CH2]NC(=O)OCCN", "bond_dissociation_enthalpy_kj_per_mol": 364.2}
{"bond": "C-N", "radicals_formed": "[CH2]C(=O)OC + [NH]C(=O)OCCN", "bond_dissociation_enthalpy_kj_per_mol": 384.0}
{"bond": "C-N", "radicals_formed": "COC(=O)C[NH] + NCCO[C]=O", "bond_dissociation_enthalpy_kj_per_mol": 422.4}
{"bond": "C-O", "radicals_formed": "COC(=O)CN[C]=O + NCC[O]", "bond_dissociation_enthalpy_kj_per_mol": 414.6}
{"bond": "C-O", "radicals_formed": "COC(=O)CNC([O])=O + [CH2]CN", "bond_dissociation_enthalpy_kj_per_mol": 378.2}
{"bond": "C-C", "radicals_formed": "[CH2]OC(=O)NCC(=O)OC + [CH2]N", "bond_dissociation_enthalpy_kj_per_mol": 344.6}
{"bond": "C-N", "radicals_formed": "[CH2]COC(=O)NCC(=O)OC + amino radical, [NH2]", "bond_dissociation_enthalpy_kj_per_mol": 363.0}
{"bond": "C-H", "radicals_formed": "[CH2]OC(=O)CNC(=O)OCCN + hydrogen atom, [H]", "bond_dissociation_enthalpy_kj_per_mol": 418.3}
{"bond": "C-H", "radicals_formed": "COC(=O)[CH]NC(=O)OCCN + hydrogen atom, [H]", "bond_dissociation_enthalpy_kj_per_mol": 352.4}
{"bond": "N-H", "radicals_formed": "COC(=O)C[N]C(=O)OCCN + hydrogen atom, [H]", "bond_dissociation_enthalpy_kj_per_mol": 458.1}
{"bond": "C-H", "radicals_formed": "COC(=O)CNC(=O)O[CH]CN + hydrogen atom, [H]", "bond_dissociation_enthalpy_kj_per_mol": 413.0}
{"bond": "C-H", "radicals_formed": "COC(=O)CNC(=O)OC[CH]N + hydrogen atom, [H]", "bond_dissociation_enthalpy_kj_per_mol": 375.0}
{"bond": "N-H", "radicals_formed": "COC(=O)CNC(=O)OCC[NH] + hydrogen atom, [H]", "bond_dissociation_enthalpy_kj_per_mol": 421.3}

COC(=O)CNC(=O)OCCO:

{"bond": "C-O", "radicals_formed": "methyl radical, [CH3] + [O]C(=O)CNC(=O)OCCO", "bond_dissociation_enthalpy_kj_per_mol": 373.9}
{"bond": "C-O", "radicals_formed": "methoxy radical, C[O] + O=[C]CNC(=O)OCCO", "bond_dissociation_enthalpy_kj_per_mol": 422.7}
{"bond": "C-C", "radicals_formed": "CO[C]=O + [CH2]NC(=O)OCCO", "bond_dissociation_enthalpy_kj_per_mol": 363.3}
{"bond": "C-N", "radicals_formed": "[CH2]C(=O)OC + [NH]C(=O)OCCO", "bond_dissociation_enthalpy_kj_per_mol": 387.4}
{"bond": "C-N", "radicals_formed": "COC(=O)C[NH] + O=[C]OCCO", "bond_dissociation_enthalpy_kj_per_mol": 426.7}
{"bond": "C-O", "radicals_formed": "COC(=O)CN[C]=O + [O]CCO", "bond_dissociation_enthalpy_kj_per_mol": 416.8}
{"bond": "C-O", "radicals_formed": "COC(=O)CNC([O])=O + [CH2]CO", "bond_dissociation_enthalpy_kj_per_mol": 380.5}
{"bond": "C-C", "radicals_formed": "[CH2]OC(=O)NCC(=O)OC + [CH2]O", "bond_dissociation_enthalpy_kj_per_mol": 365.1}
{"bond": "C-O", "radicals_formed": "[CH2]COC(=O)NCC(=O)OC + hydroxyl radical, [OH]", "bond_dissociation_enthalpy_kj_per_mol": 401.4}
{"bond": "C-H", "radicals_formed": "[CH2]OC(=O)CNC(=O)OCCO + hydrogen atom, [H]", "bond_dissociation_enthalpy_kj_per_mol": 415.8}
{"bond": "C-H", "radicals_formed": "COC(=O)[CH]NC(=O)OCCO + hydrogen atom, [H]", "bond_dissociation_enthalpy_kj_per_mol": 357.7}
{"bond": "N-H", "radicals_formed": "COC(=O)C[N]C(=O)OCCO + hydrogen atom, [H]", "bond_dissociation_enthalpy_kj_per_mol": 448.4}
{"bond": "C-H", "radicals_formed": "COC(=O)CNC(=O)O[CH]CO + hydrogen atom, [H]", "bond_dissociation_enthalpy_kj_per_mol": 414.5}
{"bond": "C-H", "radicals_formed": "COC(=O)CNC(=O)OC[CH]O + hydrogen atom, [H]", "bond_dissociation_enthalpy_kj_per_mol": 382.3}
{"bond": "O-H", "radicals_formed": "COC(=O)CNC(=O)OCC[O] + hydrogen atom, [H]", "bond_dissociation_enthalpy_kj_per_mol": 451.2}

COC(=O)CNC(=O)OCF:

{"bond": "C-O", "radicals_formed": "methyl radical, [CH3] + [O]C(=O)CNC(=O)OCF", "bond_dissociation_enthalpy_kj_per_mol": 377.2}
{"bond": "C-O", "radicals_formed": "methoxy radical, C[O] + O=[C]CNC(=O)OCF", "bond_dissociation_enthalpy_kj_per_mol": 425.8}
{"bond": "C-C", "radicals_formed": "CO[C]=O + [CH2]NC(=O)OCF", "bond_dissociation_enthalpy_kj_per_mol": 366.7}
{"bond": "C-N", "radicals_formed": "[CH2]C(=O)OC + [NH]C(=O)OCF", "bond_dissociation_enthalpy_kj_per_mol": 391.9}
{"bond": "C-N", "radicals_formed": "COC(=O)C[NH] + O=[C]OCF", "bond_dissociation_enthalpy_kj_per_mol": 430.3}
{"bond": "C-O", "radicals_formed": "COC(=O)CN[C]=O + [O]CF", "bond_dissociation_enthalpy_kj_per_mol": 397.9}
{"bond": "C-O", "radicals_formed": "COC(=O)CNC([O])=O + [CH2]F", "bond_dissociation_enthalpy_kj_per_mol": 398.5}
{"bond": "C-F", "radicals_formed": "[CH2]OC(=O)NCC(=O)OC + fluorine atom, [F]", "bond_dissociation_enthalpy_kj_per_mol": 484.2}
{"bond": "C-H", "radicals_formed": "[CH2]OC(=O)CNC(=O)OCF + hydrogen atom, [H]", "bond_dissociation_enthalpy_kj_per_mol": 418.9}
{"bond": "C-H", "radicals_formed": "COC(=O)[CH]NC(=O)OCF + hydrogen atom, [H]", "bond_dissociation_enthalpy_kj_per_mol": 355.7}
{"bond": "N-H", "radicals_formed": "COC(=O)C[N]C(=O)OCF + hydrogen atom, [H]", "bond_dissociation_enthalpy_kj_per_mol": 465.9}
{"bond": "C-H", "radicals_formed": "COC(=O)CNC(=O)O[CH]F + hydrogen atom, [H]", "bond_dissociation_enthalpy_kj_per_mol": 426.5}